Calculated forces (kJ/mol/Å, ±0.9) and positions (Å), a distorted molecule. Atoms in the order of the SMILES, hydrogens last

## C=C[C@H](F)C[C@H](C=C)C(=O)O

Energy above the relaxed shape: 153.1 kJ/mol

Forces:
C1 1.0 -2.3 4.1
C2 -3.1 3.2 -3.0
C3 2.4 0.8 -1.5
F4 -0.8 -1.2 -0.8
C5 3.7 7.1 -17.0
C6 139.3 -39.1 -48.9
C7 2.0 -10.6 -3.1
C8 0.5 2.8 -1.1
C9 229.6 -42.0 -297.0
O10 -108.1 34.5 62.7
O11 -336.8 3.9 774.0
H12 0.3 -0.3 -1.2
H13 0.4 -0.2 -0.4
H14 -0.2 0.0 1.4
H15 -0.3 -0.4 1.1
H16 0.8 -0.4 1.4
H17 5.1 -5.1 -2.4
H18 10.8 -4.7 -1.9
H19 1.4 1.0 -0.6
H20 1.4 -0.2 0.7
H21 -0.7 0.0 0.1
H22 51.3 53.1 -466.6

Positions:
C1 1.365 -3.490 0.282
C2 0.938 -2.583 -0.592
C3 -0.044 -1.517 -0.244
F4 -1.120 -1.593 -1.141
C5 0.546 -0.126 -0.344
C6 -0.474 0.981 -0.084
C7 0.156 2.337 -0.256
C8 -0.272 3.249 -1.126
C9 -1.006 0.893 1.331
O10 -0.394 0.474 2.279
O11 -2.184 1.392 1.147
H12 0.988 -3.506 1.296
H13 2.102 -4.231 0.013
H14 1.313 -2.568 -1.610
H15 -0.453 -1.693 0.752
H16 1.362 -0.047 0.374
H17 0.960 0.013 -1.344
H18 -1.316 0.891 -0.768
H19 1.012 2.546 0.377
H20 -1.126 3.059 -1.763
H21 0.221 4.205 -1.223
H22 -2.497 1.328 2.362